Calculated conformers (isolated molecules, atoms numbered as in the SMILES, hydrogens last, from a machine-learned potential, ±0.4 kJ/mol)

C=CC[C@H]1C=C(C#CC)C1:

conformer,shape,relative energy (kJ/mol)
1,C1-C2-C3-C4 116°; C2-C3-C4-C5 -172°,0.0
2,C1-C2-C3-C4 -118°; C2-C3-C4-C5 -171°,1.1
3,C1-C2-C3-C4 -118°; C2-C3-C4-C5 -48°,2.2
4,C1-C2-C3-C4 7°; C2-C3-C4-C5 -51°,13.7

CC1(C)CC[C@H]2C[C@H](OC[C@H]3CS[C@H]4SCCSC[C@@H]34)CCS[C@@H]21:

conformer,shape,relative energy (kJ/mol)
1,C7-C8-O9-C10 156°; C8-O9-C10-C11 -178°; O9-C10-C11-C12 61°,0.0
2,C7-C8-O9-C10 64°; C8-O9-C10-C11 170°; O9-C10-C11-C12 -46°,3.0
3,C7-C8-O9-C10 65°; C8-O9-C10-C11 168°; O9-C10-C11-C12 -45°,3.3
4,C7-C8-O9-C10 82°; C8-O9-C10-C11 86°; O9-C10-C11-C12 70°,5.7
5,C7-C8-O9-C10 75°; C8-O9-C10-C11 178°; O9-C10-C11-C12 -58°,10.6

CC1(C)CC[C@H]2C[C@H](OC[C@@H]3CS[C@@H]4SCCSC[C@@H]34)CCS[C@@H]21:

conformer,shape,relative energy (kJ/mol)
1,C7-C8-O9-C10 157°; C8-O9-C10-C11 178°; O9-C10-C11-C12 65°,0.0
2,C7-C8-O9-C10 169°; C8-O9-C10-C11 -170°; O9-C10-C11-C12 72°,2.7
3,C7-C8-O9-C10 62°; C8-O9-C10-C11 175°; O9-C10-C11-C12 68°,4.8
4,C7-C8-O9-C10 70°; C8-O9-C10-C11 171°; O9-C10-C11-C12 -164°,7.4
5,C7-C8-O9-C10 80°; C8-O9-C10-C11 176°; O9-C10-C11-C12 70°,12.8

FC(F)(F)OC[C@H](Br)c1ccc(Cl)cc1:

conformer,shape,relative energy (kJ/mol)
1,F1-C2-O5-C6 -59°; C2-O5-C6-C7 -172°; O5-C6-C7-Br8 -175°; C6-C7-C9-C10 -125°,0.0
2,F1-C2-O5-C6 -57°; C2-O5-C6-C7 98°; O5-C6-C7-Br8 180°; C6-C7-C9-C10 -118°,0.5
3,F1-C2-O5-C6 57°; C2-O5-C6-C7 168°; O5-C6-C7-Br8 -65°; C6-C7-C9-C10 -116°,2.2
4,F1-C2-O5-C6 176°; C2-O5-C6-C7 -98°; O5-C6-C7-Br8 -60°; C6-C7-C9-C10 -112°,3.8
5,F1-C2-O5-C6 -59°; C2-O5-C6-C7 -179°; O5-C6-C7-Br8 65°; C6-C7-C9-C10 -107°,4.8